# Conformers, calculated (isolated molecules, atoms numbered as in the SMILES, hydrogens last, from a machine-learned potential, ±0.4 kJ/mol)

## CS[C@@]12CC[C@@H](Nc3cnccn3)C[C@H]1CCN2

conformer  shape                                                                                                                                    energy above the lowest (kJ/mol)
1          C1-S2-C3-C4 64°; C5-C6-N7-C8 -72°; C6-N7-C8-C9 166°; S2 on C3 axial; N18 on C3 equatorial; N7 on C6 equatorial; C16 on C15 equatorial    0.0
2          C1-S2-C3-C4 68°; C5-C6-N7-C8 -163°; C6-N7-C8-C9 -168°; S2 on C3 axial; N18 on C3 equatorial; N7 on C6 equatorial; C16 on C15 equatorial  1.3
3          C1-S2-C3-C4 79°; C5-C6-N7-C8 -171°; C6-N7-C8-C9 22°; S2 on C3 axial; N18 on C3 equatorial; N7 on C6 equatorial; C16 on C15 equatorial    1.8
4          C1-S2-C3-C4 70°; C5-C6-N7-C8 -168°; C6-N7-C8-C9 18°; S2 on C3 axial; N18 on C3 equatorial; N7 on C6 equatorial; C16 on C15 equatorial    4.5

## CS[C@@]12CC[C@H](Nc3cnccn3)C[C@@H]1CCN2

conformer  shape                                                                                                                                   energy above the lowest (kJ/mol)
1          C1-S2-C3-C4 -59°; C5-C6-N7-C8 83°; C6-N7-C8-C9 172°; S2 on C3 equatorial; N18 on C3 axial; N7 on C6 equatorial; C16 on C15 equatorial   0.0
2          C1-S2-C3-C4 65°; C5-C6-N7-C8 155°; C6-N7-C8-C9 -168°; S2 on C3 equatorial; N18 on C3 axial; N7 on C6 equatorial; C16 on C15 equatorial  2.9
3          C1-S2-C3-C4 64°; C5-C6-N7-C8 66°; C6-N7-C8-C9 19°; S2 on C3 equatorial; N18 on C3 axial; N7 on C6 equatorial; C16 on C15 equatorial     4.2
4          C1-S2-C3-C4 64°; C5-C6-N7-C8 173°; C6-N7-C8-C9 -22°; S2 on C3 equatorial; N18 on C3 axial; N7 on C6 equatorial; C16 on C15 equatorial   4.3
5          C1-S2-C3-C4 64°; C5-C6-N7-C8 85°; C6-N7-C8-C9 -12°; S2 on C3 equatorial; N18 on C3 axial; N7 on C6 equatorial; C16 on C15 equatorial    5.3

## CS[C@@]12CC[C@H](Nc3cnccn3)C[C@H]1CCN2

conformer  shape                                                                                                                              energy above the lowest (kJ/mol)
1          C1-S2-C3-C4 66°; C5-C6-N7-C8 154°; C6-N7-C8-C9 -171°; S2 on C3 axial; N18 on C3 equatorial; N7 on C6 axial; C16 on C15 equatorial  0.0
2          C1-S2-C3-C4 66°; C5-C6-N7-C8 173°; C6-N7-C8-C9 -20°; S2 on C3 axial; N18 on C3 equatorial; N7 on C6 axial; C16 on C15 equatorial   1.0
3          C1-S2-C3-C4 61°; C5-C6-N7-C8 71°; C6-N7-C8-C9 -170°; S2 on C3 axial; N18 on C3 equatorial; N7 on C6 axial; C16 on C15 equatorial   1.3
4          C1-S2-C3-C4 60°; C5-C6-N7-C8 83°; C6-N7-C8-C9 169°; S2 on C3 axial; N18 on C3 equatorial; N7 on C6 axial; C16 on C15 equatorial    1.7
5          C1-S2-C3-C4 141°; C5-C6-N7-C8 82°; C6-N7-C8-C9 168°; S2 on C3 axial; N18 on C3 equatorial; N7 on C6 axial; C16 on C15 equatorial   13.9

## N[C@@](O)(S)C[C@H]1CO1

conformer  shape                                                                                                                           energy above the lowest (kJ/mol)
1          H9-N1-C2-O3 -60°; N1-C2-O3-H11 -155°; N1-C2-S4-H12 54°; N1-C2-C5-C6 -176°; C2-C5-C6-C7 -129°; hydrogen bond O3-H···O8 1.93 Å    0.0
2          H9-N1-C2-O3 -55°; N1-C2-O3-H11 -159°; N1-C2-S4-H12 -158°; N1-C2-C5-C6 -171°; C2-C5-C6-C7 -125°; hydrogen bond O3-H···O8 1.93 Å  0.8
3          H9-N1-C2-O3 72°; N1-C2-O3-H11 42°; N1-C2-S4-H12 -44°; N1-C2-C5-C6 63°; C2-C5-C6-C7 -144°; hydrogen bond N1-H···O8 2.30 Å        3.7
4          H9-N1-C2-O3 70°; N1-C2-O3-H11 48°; N1-C2-S4-H12 174°; N1-C2-C5-C6 63°; C2-C5-C6-C7 -144°                                        3.9
5          H9-N1-C2-O3 -60°; N1-C2-O3-H11 66°; N1-C2-S4-H12 -168°; N1-C2-C5-C6 -180°; C2-C5-C6-C7 99°                                      7.2

## C[Si](C)(CN)[C@@]1(S(C)(=O)=O)CC[C@@H](C=O)C[C@@H]1CCO

conformer  shape                                                                                                                                                                                                            energy above the lowest (kJ/mol)
1          C1-Si2-C4-N5 -49°; Si2-C4-N5-H29 73°; C1-Si2-C6-S7 -47°; Si2-C6-S7-C8 -43°; C12-C13-C14-O15 -7°; Si2 on C6 equatorial; S7 on C6 axial; C14 on C13 axial; C18 on C17 equatorial                                   0.0
2          C1-Si2-C4-N5 35°; Si2-C4-N5-H29 -179°; C1-Si2-C6-S7 44°; Si2-C6-S7-C8 169°; C12-C13-C14-O15 -4°; Si2 on C6 equatorial; S7 on C6 axial; C14 on C13 axial; C18 on C17 equatorial; hydrogen bond O20-H···O9 1.87 Å  4.1
3          C1-Si2-C4-N5 -53°; Si2-C4-N5-H29 60°; C1-Si2-C6-S7 74°; Si2-C6-S7-C8 81°; C12-C13-C14-O15 116°; hydrogen bond O20-H···O15 2.14 Å                                                                                 5.5
4          C1-Si2-C4-N5 52°; Si2-C4-N5-H29 171°; C1-Si2-C6-S7 -91°; Si2-C6-S7-C8 58°; C12-C13-C14-O15 128°; Si2 on C6 equatorial; S7 on C6 axial; C14 on C13 axial; C18 on C17 equatorial                                   5.6
5          C1-Si2-C4-N5 35°; Si2-C4-N5-H29 -63°; C1-Si2-C6-S7 164°; Si2-C6-S7-C8 -78°; C12-C13-C14-O15 0°; Si2 on C6 equatorial; S7 on C6 axial; C14 on C13 axial; C18 on C17 equatorial                                    5.9

## C[Si](C)(CN)[C@@]1(S(C)(=O)=O)CC[C@@H](C=O)C[C@H]1CCO

conformer  shape                                                                                                                                                                                                                                                     energy above the lowest (kJ/mol)
1          C1-Si2-C4-N5 168°; Si2-C4-N5-H29 -82°; C1-Si2-C6-S7 -75°; Si2-C6-S7-C8 -176°; C12-C13-C14-O15 126°; Si2 on C6 axial; S7 on C6 equatorial; C14 on C13 equatorial; C18 on C17 equatorial; hydrogen bond N5-H···O10 2.06 Å; hydrogen bond O20-H···N5 1.79 Å  0.0
2          C1-Si2-C4-N5 48°; Si2-C4-N5-H29 -57°; C1-Si2-C6-S7 34°; Si2-C6-S7-C8 175°; C12-C13-C14-O15 104°; Si2 on C6 axial; S7 on C6 equatorial; C14 on C13 equatorial; C18 on C17 equatorial; hydrogen bond O20-H···N5 1.89 Å                                      9.3
3          C1-Si2-C4-N5 -66°; Si2-C4-N5-H29 169°; C1-Si2-C6-S7 163°; Si2-C6-S7-C8 -78°; C12-C13-C14-O15 4°; Si2 on C6 axial; S7 on C6 equatorial; C14 on C13 equatorial; C18 on C17 equatorial                                                                       13.1
4          C1-Si2-C4-N5 -54°; Si2-C4-N5-H29 -173°; C1-Si2-C6-S7 42°; Si2-C6-S7-C8 166°; C12-C13-C14-O15 -129°; hydrogen bond O20-H···O10 2.06 Å                                                                                                                      13.5
5          C1-Si2-C4-N5 -43°; Si2-C4-N5-H29 72°; C1-Si2-C6-S7 21°; Si2-C6-S7-C8 175°; C12-C13-C14-O15 122°; Si2 on C6 axial; S7 on C6 equatorial; C14 on C13 equatorial; C18 on C17 equatorial; hydrogen bond O20-H···O10 1.98 Å                                     14.7